Conformers, calculated (gas phase, atoms numbered as in the SMILES, hydrogens last, from a machine-learned potential, ±0.4 kJ/mol)

NC[C@H]1CC[C@H](S)C1=O:

{"conformer": "1", "shape": "H10-N1-C2-C3 -80°; N1-C2-C3-C4 -65°; C5-C6-S7-H20 -161°", "relative_energy_kj_per_mol": 0.00}
{"conformer": "2", "shape": "H10-N1-C2-C3 52°; N1-C2-C3-C4 174°; C5-C6-S7-H20 -161°", "relative_energy_kj_per_mol": 4.54}
{"conformer": "3", "shape": "H10-N1-C2-C3 -175°; N1-C2-C3-C4 62°; C5-C6-S7-H20 -160°", "relative_energy_kj_per_mol": 6.24}
{"conformer": "4", "shape": "H10-N1-C2-C3 -80°; N1-C2-C3-C4 -66°; C5-C6-S7-H20 54°", "relative_energy_kj_per_mol": 6.72}
{"conformer": "5", "shape": "H10-N1-C2-C3 61°; N1-C2-C3-C4 65°; C5-C6-S7-H20 -155°", "relative_energy_kj_per_mol": 7.66}

NC[C@H]1CC[C@@H](S)C1=O:

{"conformer": "1", "shape": "H10-N1-C2-C3 160°; N1-C2-C3-C4 -67°; C5-C6-S7-H20 70°", "relative_energy_kj_per_mol": 0.00}
{"conformer": "2", "shape": "H10-N1-C2-C3 62°; N1-C2-C3-C4 169°; C5-C6-S7-H20 164°", "relative_energy_kj_per_mol": 0.34}
{"conformer": "3", "shape": "H10-N1-C2-C3 -71°; N1-C2-C3-C4 67°; C5-C6-S7-H20 164°", "relative_energy_kj_per_mol": 3.18}
{"conformer": "4", "shape": "H10-N1-C2-C3 166°; N1-C2-C3-C4 -56°; C5-C6-S7-H20 148°", "relative_energy_kj_per_mol": 3.91}
{"conformer": "5", "shape": "H10-N1-C2-C3 55°; N1-C2-C3-C4 180°; C5-C6-S7-H20 155°", "relative_energy_kj_per_mol": 5.46}

NC[C@H]1CC[C@H]([N+](=O)[O-])C1=O:

{"conformer": "1", "shape": "H12-N1-C2-C3 -83°; N1-C2-C3-C4 -66°; C5-C6-N7-O8 130°", "relative_energy_kj_per_mol": 0.00}
{"conformer": "2", "shape": "H12-N1-C2-C3 -142°; N1-C2-C3-C4 -57°; C5-C6-N7-O8 -46°", "relative_energy_kj_per_mol": 4.02}
{"conformer": "3", "shape": "H12-N1-C2-C3 -84°; N1-C2-C3-C4 -60°; C5-C6-N7-O8 -86°", "relative_energy_kj_per_mol": 4.27}
{"conformer": "4", "shape": "H12-N1-C2-C3 64°; N1-C2-C3-C4 169°; C5-C6-N7-O8 127°", "relative_energy_kj_per_mol": 4.36}
{"conformer": "5", "shape": "H12-N1-C2-C3 55°; N1-C2-C3-C4 174°; C5-C6-N7-O8 -55°", "relative_energy_kj_per_mol": 6.27}

NC[C@H]1CC[C@H](c2ccc(Cl)cc2)C1=O:

{"conformer": "1", "shape": "H16-N1-C2-C3 162°; N1-C2-C3-C4 -66°; C5-C6-C7-C8 0°", "relative_energy_kj_per_mol": 0.00}
{"conformer": "2", "shape": "H16-N1-C2-C3 91°; N1-C2-C3-C4 -55°; C5-C6-C7-C8 2°", "relative_energy_kj_per_mol": 4.57}
{"conformer": "3", "shape": "H16-N1-C2-C3 -65°; N1-C2-C3-C4 174°; C5-C6-C7-C8 -176°", "relative_energy_kj_per_mol": 4.63}
{"conformer": "4", "shape": "H16-N1-C2-C3 58°; N1-C2-C3-C4 -64°; C5-C6-C7-C8 -70°", "relative_energy_kj_per_mol": 5.71}
{"conformer": "5", "shape": "H16-N1-C2-C3 -69°; N1-C2-C3-C4 67°; C5-C6-C7-C8 -177°", "relative_energy_kj_per_mol": 5.83}

NC[C@H]1CC[C@@H](c2ccc(Cl)cc2)C1=O:

{"conformer": "1", "shape": "H16-N1-C2-C3 164°; N1-C2-C3-C4 -66°; C5-C6-C7-C8 -112°", "relative_energy_kj_per_mol": 0.00}
{"conformer": "2", "shape": "H16-N1-C2-C3 161°; N1-C2-C3-C4 -64°; C5-C6-C7-C8 -127°", "relative_energy_kj_per_mol": 1.84}
{"conformer": "3", "shape": "H16-N1-C2-C3 63°; N1-C2-C3-C4 169°; C5-C6-C7-C8 8°; hydrogen bond N1-H···O15 2.30 Å", "relative_energy_kj_per_mol": 2.09}
{"conformer": "4", "shape": "H16-N1-C2-C3 -62°; N1-C2-C3-C4 -63°; C5-C6-C7-C8 5°", "relative_energy_kj_per_mol": 3.03}
{"conformer": "5", "shape": "H16-N1-C2-C3 -64°; N1-C2-C3-C4 174°; C5-C6-C7-C8 7°", "relative_energy_kj_per_mol": 4.54}

NC[C@H]1CC[C@H](c2ccc(F)cc2)C1=O:

{"conformer": "1", "shape": "H16-N1-C2-C3 163°; N1-C2-C3-C4 -65°; C5-C6-C7-C8 -175°", "relative_energy_kj_per_mol": 0.00}
{"conformer": "2", "shape": "H16-N1-C2-C3 52°; N1-C2-C3-C4 173°; C5-C6-C7-C8 179°", "relative_energy_kj_per_mol": 4.22}
{"conformer": "3", "shape": "H16-N1-C2-C3 90°; N1-C2-C3-C4 -55°; C5-C6-C7-C8 2°", "relative_energy_kj_per_mol": 4.49}
{"conformer": "4", "shape": "H16-N1-C2-C3 173°; N1-C2-C3-C4 67°; C5-C6-C7-C8 4°", "relative_energy_kj_per_mol": 5.61}
{"conformer": "5", "shape": "H16-N1-C2-C3 -58°; N1-C2-C3-C4 65°; C5-C6-C7-C8 -177°", "relative_energy_kj_per_mol": 7.71}